A molecule relaxed and distorted, computed positions (Å). Atoms in the order of the SMILES, hydrogens last

C=CC/C=C/C=C/C=C\CC

7.4 kcal/mol higher:
C1: at (-5.821, 0.047, -0.919)
C2: at (-4.650, -0.197, -0.356)
C3: at (-3.748, 0.886, 0.097)
C4: at (-2.422, 0.855, -0.618)
C5: at (-1.251, 0.592, -0.036)
C6: at (0.046, 0.509, -0.713)
C7: at (1.213, 0.271, -0.137)
C8: at (2.493, 0.196, -0.872)
C9: at (3.688, 0.000, -0.351)
C10: at (4.022, -0.219, 1.095)
C11: at (4.515, -1.641, 1.361)
H12: at (-6.163, 1.066, -1.130)
H13: at (-6.445, -0.798, -1.259)
H14: at (-4.319, -1.231, -0.181)
H15: at (-3.573, 0.770, 1.197)
H16: at (-4.159, 1.839, -0.067)
H17: at (-2.483, 0.952, -1.689)
H18: at (-1.181, 0.462, 1.044)
H19: at (0.042, 0.620, -1.826)
H20: at (1.270, 0.199, 0.926)
H21: at (2.405, 0.305, -1.933)
H22: at (4.532, -0.027, -1.014)
H23: at (3.193, 0.012, 1.704)
H24: at (4.843, 0.526, 1.404)
H25: at (3.707, -2.331, 1.142)
H26: at (4.824, -1.795, 2.409)
H27: at (5.346, -1.847, 0.756)

Relaxed:
C1: at (-5.818, 0.033, -0.947)
C2: at (-4.652, -0.200, -0.345)
C3: at (-3.710, 0.875, 0.119)
C4: at (-2.400, 0.810, -0.607)
C5: at (-1.217, 0.585, -0.018)
C6: at (0.038, 0.508, -0.735)
C7: at (1.228, 0.295, -0.140)
C8: at (2.474, 0.213, -0.875)
C9: at (3.695, 0.007, -0.351)
C10: at (4.033, -0.199, 1.092)
C11: at (4.513, -1.625, 1.359)
H12: at (-6.163, 1.042, -1.124)
H13: at (-6.455, -0.776, -1.274)
H14: at (-4.326, -1.222, -0.186)
H15: at (-3.529, 0.771, 1.192)
H16: at (-4.181, 1.847, -0.042)
H17: at (-2.437, 0.940, -1.683)
H18: at (-1.177, 0.448, 1.059)
H19: at (0.000, 0.631, -1.813)
H20: at (1.252, 0.173, 0.937)
H21: at (2.394, 0.329, -1.950)
H22: at (4.533, -0.044, -1.038)
H23: at (3.178, 0.026, 1.728)
H24: at (4.824, 0.500, 1.373)
H25: at (3.722, -2.343, 1.141)
H26: at (4.813, -1.750, 2.399)
H27: at (5.368, -1.870, 0.729)